Calculated bond dissociation enthalpy by substituent (isolated molecules, 298.15 K, machine-learned potential, ±2 kJ/mol)

substituent: molecule | product | bond dissociation enthalpy (kJ/mol)
2-furyl: O=C(O)CC(=O)c1ccco1 | O=C(O)[CH]C(=O)c1ccco1 + [H] | 380.5
H: O=CCC(=O)O | O=C[CH]C(=O)O + [H] | 380.6
propynyl: CC#CC(=O)CC(=O)O | CC#CC(=O)[CH]C(=O)O + [H] | 380.9
isopropenyl: C=C(C)C(=O)CC(=O)O | C=C(C)C(=O)[CH]C(=O)O + [H] | 382.1
4-aminophenyl: Nc1ccc(C(=O)CC(=O)O)cc1 | Nc1ccc(C(=O)[CH]C(=O)O)cc1 + [H] | 382.1
4-methylphenyl: Cc1ccc(C(=O)CC(=O)O)cc1 | Cc1ccc(C(=O)[CH]C(=O)O)cc1 + [H] | 382.3
phenyl: O=C(O)CC(=O)c1ccccc1 | O=C(O)[CH]C(=O)c1ccccc1 + [H] | 382.3
mercapto: O=C(O)CC(=O)S | O=C(O)[CH]C(=O)S + [H] | 383.6
4-cyanophenyl: N#Cc1ccc(C(=O)CC(=O)O)cc1 | N#Cc1ccc(C(=O)[CH]C(=O)O)cc1 + [H] | 384.0
2-hydroxyethyl: O=C(O)CC(=O)CCO | O=C(O)[CH]C(=O)CCO + [H] | 384.7
hydroxymethyl: O=C(O)CC(=O)CO | O=C(O)[CH]C(=O)CO + [H] | 385.1
propargyl: C#CCC(=O)CC(=O)O | C#CCC(=O)[CH]C(=O)O + [H] | 386.3
amino: NC(=O)CC(=O)O | NC(=O)[CH]C(=O)O + [H] | 389.2
hydroxy: O=C(O)CC(=O)O | O=C(O)[CH]C(=O)O + [H] | 390.4
chloro: O=C(O)CC(=O)Cl | O=C(O)[CH]C(=O)Cl + [H] | 393.5
cyanomethyl: N#CCC(=O)CC(=O)O | N#CCC(=O)[CH]C(=O)O + [H] | 394.2
acetamido: CC(=O)NC(=O)CC(=O)O | CC(=O)NC(=O)[CH]C(=O)O + [H] | 394.5
acetoxy: CC(=O)OC(=O)CC(=O)O | CC(=O)OC(=O)[CH]C(=O)O + [H] | 395.5
methylsulfinyl: CS(=O)C(=O)CC(=O)O | CS(=O)C(=O)[CH]C(=O)O + [H] | 400.3
trifluoromethoxy: O=C(O)CC(=O)OC(F)(F)F | O=C(O)[CH]C(=O)OC(F)(F)F + [H] | 405.7